## Computed vibrations (isolated molecules, harmonic)

### C[Si](C)(C)[C@@]1(OCNc2ccncn2)CCN1, C11H20N4OSi

Vibrational wavenumbers, cm⁻¹: 21, 30, 50, 64, 90, 104, 137, 141, 150, 157, 171, 183, 193, 201, 202, 231, 263, 284, 324, 365, 382, 403, 443, 508, 518, 571, 617, 630, 680, 682, 687, 698, 706, 718, 760, 769, 788, 796, 846, 851, 860, 864, 867, 897, 943, 975, 985, 1000, 1004, 1006, 1020, 1052, 1080, 1111, 1122, 1153, 1168, 1192, 1213, 1223, 1234, 1254, 1287, 1289, 1295, 1302, 1320, 1337, 1374, 1380, 1415, 1434, 1456, 1458, 1460, 1468, 1470, 1476, 1480, 1492, 1532, 1538, 1555, 1618, 1641, 3024, 3027, 3030, 3051, 3055, 3079, 3100, 3103, 3105, 3108, 3109, 3111, 3120, 3124, 3136, 3172, 3182, 3207, 3499, 3617
Zero-point energy: 194.0 kcal/mol
Entropy at 298.15 K (vibrations below 60 cm^-1 counted as 60): 588.7 J/(mol K)
Rotational constants (GHz): 0.732, 0.250, 0.236

### C=Cc1nnc2c(n1)C[C@@H]([C@@H](O)[C@@]1(C)CSC[C@@H](Br)C1)SCC2, C16H22BrN3OS2

Vibrational wavenumbers, cm⁻¹: 19, 28, 35, 58, 60, 83, 118, 127, 133, 140, 156, 175, 193, 204, 228, 234, 244, 255, 286, 300, 315, 326, 338, 358, 367, 381, 402, 425, 427, 450, 481, 492, 546, 568, 573, 600, 638, 651, 685, 704, 709, 728, 745, 760, 770, 784, 812, 824, 852, 864, 866, 899, 947, 954, 967, 975, 981, 995, 1001, 1019, 1023, 1027, 1059, 1062, 1108, 1110, 1121, 1132, 1138, 1161, 1167, 1192, 1195, 1221, 1233, 1241, 1250, 1254, 1264, 1280, 1292, 1305, 1309, 1311, 1320, 1321, 1350, 1354, 1355, 1383, 1397, 1408, 1420, 1422, 1439, 1461, 1468, 1468, 1475, 1483, 1486, 1498, 1507, 1518, 1568, 1585, 1682, 3019, 3024, 3029, 3032, 3038, 3051, 3061, 3078, 3082, 3098, 3104, 3108, 3114, 3115, 3122, 3128, 3132, 3134, 3161, 3202, 3259, 3703
Zero-point energy: 230.0 kcal/mol
Entropy at 298.15 K (vibrations below 60 cm^-1 counted as 60): 660.4 J/(mol K)
Rotational constants (GHz): 0.383, 0.077, 0.068